## Geometry, calculated (gas phase, Å, at the energy minimum)

### CSCC(C)(C)[C@H]1C[C@H](Br)C[C@H]1NC(C)=O, C12H22BrNOS

Rotational constants (GHz): 0.447, 0.227, 0.187

38
C12H22BrNOS
H -2.424 0.272 -0.145
C -1.375 -0.047 -0.144
H -0.868 2.542 -2.367
O 0.744 1.329 3.283
H 1.165 1.221 -0.730
H 3.310 1.078 2.555
H -1.316 -0.538 3.165
C -1.231 2.054 -1.463
H -0.850 2.607 -0.604
H -0.995 1.448 1.440
Br -3.606 -2.592 1.603
C 0.744 0.623 -1.539
H -2.466 -0.130 -2.594
C -1.419 -1.579 -0.021
C -1.813 -1.824 1.449
H -1.034 -1.159 -2.716
C -0.788 0.586 -1.425
H 2.869 -0.366 3.451
H 3.373 0.163 -2.661
C 3.264 -0.372 -1.720
C -1.376 -0.127 -2.644
H 1.016 -0.534 0.758
H 3.006 -0.443 1.684
H -1.180 -2.570 1.915
C -1.731 -0.466 2.163
H 0.995 1.109 -2.484
H 3.527 0.284 -0.891
H -0.442 -2.026 -0.207
H 3.928 -1.233 -1.720
C -0.860 0.387 1.237
S 1.582 -0.987 -1.537
C 1.248 0.584 2.458
H -2.722 -0.019 2.237
H -2.319 2.122 -1.457
C 2.701 0.178 2.524
H -1.080 0.388 -3.559
H -2.123 -2.033 -0.712
N 0.546 0.069 1.419

### CSCC(C)(C)[C@H]1C[C@@H](Br)C[C@@H]1NC(C)=O, C12H22BrNOS

Rotational constants (GHz): 0.605, 0.194, 0.163

38
C12H22BrNOS
H -0.234 -1.443 -0.822
H 2.116 0.246 -1.295
H 2.262 -2.555 -0.889
H 0.781 -1.759 2.476
H 3.194 -0.981 0.803
H 0.945 1.040 -4.426
C -1.722 -1.323 1.515
Br 3.393 -3.053 2.102
C -1.695 0.749 0.194
H 1.777 -0.323 2.704
H -0.423 1.722 2.504
O -0.620 -0.194 -2.749
C -2.011 2.738 -1.626
H 0.745 2.218 -3.128
H -2.725 0.923 0.515
H -1.684 3.696 -2.023
C 1.359 -0.994 1.956
H -3.050 2.820 -1.315
H 2.251 1.294 -3.246
C 0.509 -0.265 0.898
C 0.706 -1.072 -0.424
C -0.988 0.794 2.601
H -0.568 0.220 3.427
H -1.717 0.162 -0.726
H -2.758 -1.106 1.777
H 1.054 -3.085 0.290
H 0.958 0.718 0.731
C 2.424 -1.682 1.123
H -1.907 1.967 -2.388
N 1.261 -0.248 -1.483
C -0.957 -0.014 1.303
H -2.015 1.054 2.859
H -1.296 -1.910 2.327
S -0.959 2.356 -0.214
C 1.173 1.250 -3.385
C 1.643 -2.233 -0.055
C 0.511 0.206 -2.522
H -1.733 -1.938 0.614

### CC/C(=N/C)[Si](C)(C)C, C7H17NSi

Rotational constants (GHz): 1.584, 1.008, 0.778

26
C7H17NSi
H 0.259 3.253 -0.688
C 2.460 -0.485 0.567
C 0.644 2.244 -0.847
C -0.385 -3.117 -0.993
C -2.127 1.192 -0.270
H -2.764 0.524 0.310
H -0.019 -3.589 -0.084
H 0.868 1.435 2.360
H 1.708 2.251 -0.616
H -2.300 0.987 -1.327
Si -0.323 1.027 0.194
C 0.225 -0.777 -0.160
H 2.211 0.560 0.762
H 2.804 -0.940 1.496
H -0.605 2.395 2.227
H -1.238 -1.243 -1.635
C -0.165 1.418 2.017
H -1.688 -1.698 -0.022
H -2.456 2.215 -0.075
C -0.844 -1.696 -0.720
H -1.208 -3.709 -1.391
H 0.535 2.012 -1.907
H 0.434 -3.128 -1.710
N 1.381 -1.289 0.031
H -0.702 0.678 2.614
H 3.295 -0.517 -0.133

### O=[N+]([O-])c1ccccc1S, C6H5NO2S

Rotational constants (GHz): 1.481, 1.246, 0.695

15
C6H5NO2S
C -1.450 -0.553 1.354
C 0.241 -0.959 -0.348
C 0.437 0.425 -0.404
O 1.141 2.172 -1.718
C -1.228 0.820 1.285
N 1.403 1.052 -1.309
H -0.908 -2.485 0.612
O 2.429 0.440 -1.590
C -0.731 -1.420 0.551
C -0.288 1.305 0.396
H -0.096 2.363 0.299
S 0.981 -2.209 -1.333
H -1.779 1.501 1.914
H -2.184 -0.952 2.040
H 2.031 -1.500 -1.750

### OC[C@H](Cc1ccc(Cl)cc1)c1ccc(F)cc1, C15H14ClFO

Rotational constants (GHz): 0.499, 0.232, 0.175

32
C15H14ClFO
H -1.670 2.200 -1.935
H -1.961 1.910 0.319
C -0.656 1.935 -2.257
O 0.180 3.075 -2.283
C 1.499 1.567 2.003
C -1.015 -0.417 -1.454
F 0.578 2.476 3.961
C -0.104 0.821 -1.374
H -0.481 -3.102 2.338
C -0.784 -1.850 0.611
H -1.161 -0.676 -2.504
H 0.776 -2.242 -2.361
C -0.211 -2.905 1.311
C -0.987 1.814 0.780
H -1.648 2.633 2.670
C 0.417 2.086 2.687
H 2.155 0.757 0.133
H 0.879 0.549 -1.767
C 1.082 -3.482 -0.646
C 0.498 -2.422 -1.330
C 0.081 1.284 0.052
H -1.996 -0.167 -1.044
C 1.319 1.170 0.681
H 1.804 -4.125 -1.127
H -1.505 -1.215 1.108
H 2.455 1.477 2.497
Cl 1.439 -5.030 1.538
C -0.829 2.219 2.100
C 0.720 -3.713 0.674
C -0.440 -1.593 -0.716
H -0.721 1.587 -3.287
H 0.286 3.381 -1.378